Tautomeric equilibria (computed, gas phase, 298.15 K, ±0.4 kcal/mol)

| tautomer A | tautomer B | ΔH (A to B) (kcal/mol) | ΔG (A to B) (kcal/mol) |
| --- | --- | --- | --- |
| CC(=O)C=C1NN=NO1 | CC(=O)Cc1nnno1 | -5.2 | -5.8 |
| C=C(O)Cc1nnno1 | CC(=O)Cc1nnno1 | -10.4 | -10.8 |
| CC(=O)C=C1N=NNO1 | CC(=O)Cc1nnno1 | -31.0 | -31.2 |
| C=C(O)C=C1NN=NO1 | CC(=O)Cc1nnno1 | -24.8 | -25.3 |
| C=C(O)Cn1cccn1 | CC(=O)Cn1cccn1 | -9.2 | -10.1 |
| CC(O)=Cn1cccn1 | CC(=O)Cn1cccn1 | -2.4 | -3.3 |